## Computed electron affinities of radicals (gas phase, 298.15 K, machine-learned potential, ±2 kJ/mol)

radical: anion, electron affinity (kJ/mol)
COc1c([S])cccc1C1CC1: COc1c([S-])cccc1C1CC1, 233.2
[CH2]S(=O)(=O)c1cccc(SC)c1OC: [CH2-]S(=O)(=O)c1cccc(SC)c1OC, 234.5
[CH2]C(=O)Oc1c(OC)cccc1C(C)(C)C: [CH2-]C(=O)Oc1c(OC)cccc1C(C)(C)C, 208.0
COc1cccc(C([NH])=O)c1Cl: COc1cccc(C([NH-])=O)c1Cl, 292.7
COc1cccc(C[O])c1C#N: COc1cccc(C[O-])c1C#N, 235.0
COc1cccc(Cc2ccccc2)c1[S]: COc1cccc(Cc2ccccc2)c1[S-], 238.4
[CH2]C(=O)Oc1cccc(OC)c1O: [CH2-]C(=O)Oc1cccc(OC)c1O, 251.9
COc1cccc(OC(C)=O)c1[O]: COc1cccc(OC(C)=O)c1[O-], 247.8
[CH2]S(=O)(=O)c1cccc(OC)c1F: [CH2-]S(=O)(=O)c1cccc(OC)c1F, 237.1
COc1cccc([N+](=O)[O-])c1[O]: COc1cccc([N+](=O)[O-])c1[O-], 293.2
[CH2]S(=O)(=O)c1c(Cl)cccc1CO: [CH2-]S(=O)(=O)c1c(Cl)cccc1CO, 267.7
CS(=O)(=O)c1c(Cl)cccc1C[O]: CS(=O)(=O)c1c(Cl)cccc1C[O-], 261.4